Computed bonds broken and formed (gas phase, 298.15 K, bond dissociation enthalpies in kJ/mol, ±3 kJ/mol)

COC(=O)c1ccc2nc(C#N)[nH]c2c1 + [H][H] -> C + N#Cc1nc2ccc(C(=O)O)cc2[nH]1; broken C-O in COC(=O)c1ccc2nc(C#N)[nH]c2c1 369.3, H-H in [H][H] 435.4; formed C-H in C 438.0, O-H in N#Cc1nc2ccc(C(=O)O)cc2[nH]1 460.1; ΔH 804.7 - 898.1 = -93.4 kJ/mol

COC(=O)c1ccc2nc(C(=O)OC)[nH]c2c1 + C -> CC + COC(=O)c1nc2ccc(C(=O)O)cc2[nH]1; broken C-O in COC(=O)c1ccc2nc(C(=O)OC)[nH]c2c1 366.4, C-H in C 438.0; formed C-C in CC 376.5, O-H in COC(=O)c1nc2ccc(C(=O)O)cc2[nH]1 457.9; ΔH 804.4 - 834.4 = -30.0 kJ/mol

COC(=O)c1ccc2nc(C(C)(C)C)[nH]c2c1 + CCl -> CC(C)(C)C + COC(=O)c1ccc2nc(Cl)[nH]c2c1; broken C-C in COC(=O)c1ccc2nc(C(C)(C)C)[nH]c2c1 446.7, C-Cl in CCl 349.7; formed C-C in CC(C)(C)C 366.4, C-Cl in COC(=O)c1ccc2nc(Cl)[nH]c2c1 412.8; ΔH 796.4 - 779.2 = 17.2 kJ/mol

COC(=O)c1ccc2nc(C(C)=O)[nH]c2c1 + Cl -> COC(=O)c1cc2[nH]c(C(C)=O)nc2cc1Cl + [H][H]; broken C-H in COC(=O)c1ccc2nc(C(C)=O)[nH]c2c1 477.4, Cl-H in Cl 431.1; formed C-Cl in COC(=O)c1cc2[nH]c(C(C)=O)nc2cc1Cl 383.5, H-H in [H][H] 435.4; ΔH 908.5 - 818.9 = 89.6 kJ/mol

COC(=O)c1ccc2nc(N)[nH]c2c1 + O -> COO + Nc1nc2ccc(C=O)cc2[nH]1; broken O-C in COC(=O)c1ccc2nc(N)[nH]c2c1 418.2, O-H in O 496.4; formed O-O in COO 184.3, C-H in Nc1nc2ccc(C=O)cc2[nH]1 381.0; ΔH 914.6 - 565.3 = 349.3 kJ/mol